Computed conformers (gas phase, atoms numbered as in the SMILES, hydrogens last, from a machine-learned potential, ±0.004 eV)

C[C@H]1[C@H](Cl)CC[C@]1(/C=C/c1ccccc1)C(N)=O:

{"conformer": "1", "shape": "C6-C7-C8-C9 -13°; C8-C9-C10-C11 -10°; C6-C7-C16-N17 96°; C7-C16-N17-H35 -175°", "relative_energy_ev": 0.000}
{"conformer": "2", "shape": "C6-C7-C8-C9 -13°; C8-C9-C10-C11 -173°; C6-C7-C16-N17 96°; C7-C16-N17-H35 -175°", "relative_energy_ev": 0.002}
{"conformer": "3", "shape": "C6-C7-C8-C9 -12°; C8-C9-C10-C11 -166°; C6-C7-C16-N17 95°; C7-C16-N17-H35 -174°", "relative_energy_ev": 0.004}
{"conformer": "4", "shape": "C6-C7-C8-C9 -160°; C8-C9-C10-C11 -3°; C6-C7-C16-N17 80°; C7-C16-N17-H35 178°", "relative_energy_ev": 0.019}
{"conformer": "5", "shape": "C6-C7-C8-C9 -161°; C8-C9-C10-C11 -168°; C6-C7-C16-N17 80°; C7-C16-N17-H35 19°", "relative_energy_ev": 0.020}

C[C@H]1[C@H](Cl)CC[C@@]1(/C=C\c1ccccc1)C(N)=O:

{"conformer": "1", "shape": "C6-C7-C8-C9 44°; C8-C9-C10-C11 32°; C6-C7-C16-N17 -143°; C7-C16-N17-H35 179°", "relative_energy_ev": 0.000}
{"conformer": "2", "shape": "C6-C7-C8-C9 90°; C8-C9-C10-C11 145°; C6-C7-C16-N17 -165°; C7-C16-N17-H35 21°", "relative_energy_ev": 0.029}
{"conformer": "3", "shape": "C6-C7-C8-C9 144°; C8-C9-C10-C11 40°; C6-C7-C16-N17 -74°; C7-C16-N17-H35 -172°", "relative_energy_ev": 0.070}

C[C@H]1[C@H](F)[C@@H](Br)c2n[nH]nc2N(C(F)F)[C@H]1C(F)(F)F:

{"conformer": "1", "shape": "C11-N12-C13-F14 -134°; N12-C16-C17-F18 70°", "relative_energy_ev": 0.000}
{"conformer": "2", "shape": "C11-N12-C13-F14 177°; N12-C16-C17-F18 -44°", "relative_energy_ev": 0.057}
{"conformer": "3", "shape": "C11-N12-C13-F14 -52°; N12-C16-C17-F18 77°", "relative_energy_ev": 0.146}
{"conformer": "4", "shape": "C11-N12-C13-F14 -65°; N12-C16-C17-F18 -60°", "relative_energy_ev": 0.163}
{"conformer": "5", "shape": "C11-N12-C13-F14 -110°; N12-C16-C17-F18 62°", "relative_energy_ev": 0.216}

C[C@H]1[C@H](F)[C@]2(Oc3nnn[nH]3)C[C@H](C(N)=O)[C@]12NN:

{"conformer": "1", "shape": "C3-C5-O6-C7 163°; C5-O6-C7-N8 -19°; C12-C13-C14-N15 -157°; C13-C14-N15-H29 176°; C13-C17-N18-N19 -61°; hydrogen bond N18-H···N8 2.21 Å", "relative_energy_ev": 0.000}
{"conformer": "2", "shape": "C3-C5-O6-C7 58°; C5-O6-C7-N8 9°; C12-C13-C14-N15 -160°; C13-C14-N15-H29 14°; C13-C17-N18-N19 58°", "relative_energy_ev": 0.075}
{"conformer": "3", "shape": "C3-C5-O6-C7 163°; C5-O6-C7-N8 -11°; C12-C13-C14-N15 159°; C13-C14-N15-H29 -174°; C13-C17-N18-N19 -68°", "relative_energy_ev": 0.135}
{"conformer": "4", "shape": "C3-C5-O6-C7 -76°; C5-O6-C7-N8 -164°; C12-C13-C14-N15 -160°; C13-C14-N15-H29 11°; C13-C17-N18-N19 159°", "relative_energy_ev": 0.168}